Computed bond lengths and angles of C#Cc1ncccc1C(=O)OC (isolated molecules, atoms numbered as in the SMILES, hydrogens last)

| bond | length (Å) |
| --- | --- |
| C1#C2 | 1.205 |
| C2-C3 | 1.435 |
| C3:N4 | 1.344 |
| N4:C5 | 1.330 |
| C5:C6 | 1.391 |
| C6:C7 | 1.382 |
| C7:C8 | 1.393 |
| C8-C9 | 1.492 |
| C9=O10 | 1.207 |
| C9-O11 | 1.332 |
| O11-C12 | 1.432 |
| C8:C3 | 1.405 |

| angle | value (degrees) |
| --- | --- |
| C1-C2-C3 | 175.9 |
| C2-C3-N4 | 114.3 |
| C2-C3-C8 | 123.5 |
| N4-C3-C8 | 122.2 |
| C3-N4-C5 | 118.2 |
| N4-C5-C6 | 123.8 |
| C5-C6-C7 | 118.0 |
| C6-C7-C8 | 119.6 |
| C7-C8-C9 | 116.0 |
| C7-C8-C3 | 118.2 |
| C9-C8-C3 | 125.7 |
| C8-C9-O10 | 122.8 |
| C8-C9-O11 | 113.3 |
| O10-C9-O11 | 123.9 |